Reaction thermochemistry (calculated, isolated molecules, 298.15 K, ±0.6 kcal/mol):

reaction                                                                          type                                          heat of reaction (kcal/mol)
CC(CC(=O)O)N(C)C + chlorine, ClCl = CN(C)C(C)(Cl)CC(=O)O + hydrogen chloride, Cl  chlorination of a saturated carbon            -33.3
CC(CC(=O)O)N(C)C + methanol, CO = COC(=O)CC(C)N(C)C + water, O                    esterification with methanol                  -3.0
CC(CC(C)(C)C)OO = CC(=O)CC(C)(C)C + water, O                                      loss of water from the hydroperoxide          -62.7
CC(CC(C)(C)C)OO + hydrogen, [H][H] = CC(O)CC(C)(C)C + water, O                    reduction of the hydroperoxide with hydrogen  -74.9
CC(CC(N)=O)C(N)=O + methane, C = CC(C)CC(N)=O + formamide, NC=O                   exchange of groups with methane               10.9
CC(CC(N)=O)C(N)=O + methane, C = ethane, CC + NC(=O)CCC(N)=O                      exchange of groups with methane               4.2